## Computed proton affinities (gas phase, 298.15 K, from a machine-learned potential, ±2 kJ/mol)

### O=C(CCc1ccccc1)NCCO

{"ion_formed": "OCCNC(=[OH+])CCc1ccccc1", "atom": "O", "proton_affinity_kj_per_mol": 935}

### O=C(CCc1ccccc1)NCS

{"ion_formed": "[OH+]=C(CCc1ccccc1)NCS", "atom": "O", "proton_affinity_kj_per_mol": 903}
{"ion_formed": "O=C(CCc1ccccc1)NC[SH2+]", "atom": "S", "proton_affinity_kj_per_mol": 844}

### O=C(CCl)NCBr

{"ion_formed": "[OH+]=C(CCl)NCBr", "atom": "O", "proton_affinity_kj_per_mol": 833}